Tautomers, computed (gas phase, 298.15 K, from a machine-learned potential, ±1.5 kJ/mol):

tautomer A	tautomer B	ΔH (A to B) (kJ/mol)	ΔG (A to B) (kJ/mol)
CP(C)CCC(=O)O	CP(C)CC=C(O)O	95.1	96.6
N#CCC(N)C(=O)O	N#CC=C(N)C(O)O	66.7	66.1
N#CCC(N)C(=O)O	N#CCC(N)=C(O)O	80.8	79.5
N#CCC(N)C(=O)O	N#CCC(=N)C(O)O	81.6	79.7
NC(CCl)C(=O)O	N=C(CCl)C(O)O	82.4	79.2
NC(CCl)C(=O)O	NC(=CCl)C(O)O	85.7	84.0
NC(CCl)C(=O)O	NC(CCl)=C(O)O	78.3	75.9
NC(CF)C(=O)O	N=C(CF)C(O)O	82.9	82.6
NC(CF)C(=O)O	NC(=CF)C(O)O	92.7	93.6
NC(CF)C(=O)O	NC(CF)=C(O)O	101.4	99.3
O=C(O)C(CF)C(=O)O	O=C(O)C(CF)=C(O)O	20.9	22.4
O=C(O)C(CO)C(=O)O	O=C(O)C(CO)=C(O)O	25.7	26.0
O=C(O)CCC(F)(F)F	OC(O)=CCC(F)(F)F	104.0	105.8
O=C(O)CCCC(=O)O	O=C(O)CCC=C(O)O	88.2	90.0
O=C(O)CCCC(=O)O	OC(O)=CCC=C(O)O	210.1	207.8
O=CCC(Cl)C(=O)O	OC=CC(Cl)=C(O)O	109.4	111.0
O=CCC(Cl)C(=O)O	O=C(O)C(Cl)C=CO	38.6	37.7
O=CCC(Cl)C(=O)O	O=CCC(Cl)=C(O)O	90.2	92.3
C#CC(C)C=O	C#CC(C)=CO	3.2	4.9
C#CC(C=O)CC(=O)O	C#CC(C=O)C=C(O)O	95.1	98.0
C#CC(C=O)CC(=O)O	C#CC(=CO)CC(=O)O	9.6	12.5
C#CC(C=O)CC(=O)O	C#CC(C=C(O)O)=CO	96.4	98.4
C#CC(C=O)CCC=C	C#CC(=CO)CCC=C	3.0	2.1